## Conformers, calculated (gas phase, atoms numbered as in the SMILES, hydrogens last, ±0.1 kcal/mol)

### N#Cc1cccc(OCC=O)c1

conformer	shape	relative energy (kcal/mol)
1	C6-C7-O8-C9 -180°; C7-O8-C9-C10 180°; O8-C9-C10-O11 -175°	0.00
2	C6-C7-O8-C9 1°; C7-O8-C9-C10 180°; O8-C9-C10-O11 -179°	0.19
3	C6-C7-O8-C9 1°; C7-O8-C9-C10 -72°; O8-C9-C10-O11 161°	0.22
4	C6-C7-O8-C9 -180°; C7-O8-C9-C10 -72°; O8-C9-C10-O11 164°	0.31
5	C6-C7-O8-C9 180°; C7-O8-C9-C10 75°; O8-C9-C10-O11 -2°	0.72

### CC(=O)C/C=C\[C@H]1C[C@H]1N(C)C

conformer	shape	relative energy (kcal/mol)
1	C1-C2-C4-C5 79°; C2-C4-C5-C6 -101°; C5-C6-C7-C8 137°; C8-C9-N10-C11 154°	0.00
2	C1-C2-C4-C5 -77°; C2-C4-C5-C6 104°; C5-C6-C7-C8 142°; C8-C9-N10-C11 -83°	0.04
3	C1-C2-C4-C5 -66°; C2-C4-C5-C6 -75°; C5-C6-C7-C8 141°; C8-C9-N10-C11 154°	0.08
4	C1-C2-C4-C5 173°; C2-C4-C5-C6 -144°; C5-C6-C7-C8 143°; C8-C9-N10-C11 -83°	0.99

### CC(=O)C/C=C\[C@H]1C[C@@H]1N(C)C

conformer	shape	relative energy (kcal/mol)
1	C1-C2-C4-C5 -78°; C2-C4-C5-C6 110°; C5-C6-C7-C8 144°; C8-C9-N10-C11 -154°	0.00
2	C1-C2-C4-C5 -79°; C2-C4-C5-C6 107°; C5-C6-C7-C8 65°; C8-C9-N10-C11 83°	1.81
3	C1-C2-C4-C5 -177°; C2-C4-C5-C6 -127°; C5-C6-C7-C8 61°; C8-C9-N10-C11 -153°	2.07
4	C1-C2-C4-C5 -58°; C2-C4-C5-C6 -92°; C5-C6-C7-C8 -135°; C8-C9-N10-C11 83°	2.17
5	C1-C2-C4-C5 -166°; C2-C4-C5-C6 147°; C5-C6-C7-C8 77°; C8-C9-N10-C11 83°	2.48

### CO/C(CC1CCC1)=N\CCc1ccccc1

conformer	shape	relative energy (kcal/mol)
1	C1-O2-C3-C4 -27°; O2-C3-C4-C5 -80°; C3-C4-C5-C6 45°; C3-N9-C10-C11 -98°; N9-C10-C11-C12 64°	0.00
2	C1-O2-C3-C4 -43°; O2-C3-C4-C5 -80°; C3-C4-C5-C6 179°; C3-N9-C10-C11 -101°; N9-C10-C11-C12 64°	0.57
3	C1-O2-C3-C4 -5°; O2-C3-C4-C5 176°; C3-C4-C5-C6 -71°; C3-N9-C10-C11 -176°; N9-C10-C11-C12 179°	0.92
4	C1-O2-C3-C4 -27°; O2-C3-C4-C5 -174°; C3-C4-C5-C6 54°; C3-N9-C10-C11 -98°; N9-C10-C11-C12 64°	0.98
5	C1-O2-C3-C4 -11°; O2-C3-C4-C5 -175°; C3-C4-C5-C6 175°; C3-N9-C10-C11 80°; N9-C10-C11-C12 55°	0.99

### CSCC(=O)CP(=O)(O)O

conformer	shape	relative energy (kcal/mol)
1	C1-S2-C3-C4 63°; S2-C3-C4-O5 -107°; C3-C4-C6-P7 -142°; C4-C6-P7-O8 -178°; C6-P7-O9-H18 130°; hydrogen bond O10-H···O5 1.87 Å	0.00
2	C1-S2-C3-C4 -68°; S2-C3-C4-O5 106°; C3-C4-C6-P7 -129°; C4-C6-P7-O8 178°; C6-P7-O9-H18 148°; hydrogen bond O10-H···O5 1.91 Å	0.73
3	C1-S2-C3-C4 68°; S2-C3-C4-O5 -107°; C3-C4-C6-P7 125°; C4-C6-P7-O8 -67°; C6-P7-O9-H18 121°; hydrogen bond O10-H···O5 1.95 Å	0.77
4	C1-S2-C3-C4 107°; S2-C3-C4-O5 119°; C3-C4-C6-P7 -132°; C4-C6-P7-O8 179°; C6-P7-O9-H18 150°; hydrogen bond O10-H···O5 1.89 Å	3.23
5	C1-S2-C3-C4 -170°; S2-C3-C4-O5 -121°; C3-C4-C6-P7 134°; C4-C6-P7-O8 -179°; C6-P7-O9-H18 -147°; hydrogen bond O10-H···O5 1.90 Å	3.44

### N#Cc1ccc(CO/C=C/[C@H]2CO2)cc1

conformer	shape	relative energy (kcal/mol)
1	C5-C6-C7-O8 -29°; C6-C7-O8-C9 -74°; C7-O8-C9-C10 2°; C9-C10-C11-C12 -73°	0.00
2	C5-C6-C7-O8 -152°; C6-C7-O8-C9 -178°; C7-O8-C9-C10 0°; C9-C10-C11-C12 -73°	0.19
3	C5-C6-C7-O8 154°; C6-C7-O8-C9 -75°; C7-O8-C9-C10 3°; C9-C10-C11-C12 37°	0.88
4	C5-C6-C7-O8 -155°; C6-C7-O8-C9 71°; C7-O8-C9-C10 -168°; C9-C10-C11-C12 -71°	1.14
5	C5-C6-C7-O8 -118°; C6-C7-O8-C9 71°; C7-O8-C9-C10 -161°; C9-C10-C11-C12 -72°	1.46